# Calculated vibrations (isolated molecules, harmonic)

## CO[C@@H]([C@@H]1CC[C@@H]2SCN[C@H]2C[C@H]1S(N)(=O)=O)[C@@H](O)C=O, C12H22N2O5S2

Vibrational wavenumbers, cm⁻¹: 39, 45, 54, 61, 72, 98, 109, 129, 144, 158, 176, 199, 203, 220, 227, 245, 254, 266, 289, 296, 312, 318, 341, 378, 392, 411, 435, 440, 476, 481, 490, 534, 542, 566, 583, 595, 616, 648, 689, 702, 766, 778, 823, 838, 856, 884, 905, 922, 942, 949, 977, 991, 1042, 1052, 1061, 1067, 1084, 1090, 1105, 1119, 1136, 1152, 1155, 1156, 1173, 1174, 1184, 1196, 1207, 1220, 1231, 1258, 1267, 1270, 1286, 1291, 1300, 1318, 1322, 1339, 1359, 1364, 1372, 1374, 1377, 1389, 1393, 1403, 1412, 1416, 1440, 1482, 1485, 1489, 1498, 1499, 1508, 1511, 1523, 1595, 1777, 2955, 2976, 3002, 3004, 3018, 3036, 3038, 3046, 3049, 3052, 3055, 3070, 3080, 3093, 3112, 3116, 3140, 3148, 3486, 3537, 3649, 3788
Zero-point energy: 940 kJ/mol
Entropy at 298.15 K (vibrations below 60 cm^-1 counted as 60): 634.2 J/(mol K)
Rotational constants (GHz): 0.310, 0.216, 0.159

## CO[C@@H]([C@@H]1CC[C@H]2SCN[C@H]2C[C@H]1S(N)(=O)=O)[C@@H](O)C=O, C12H22N2O5S2

Vibrational wavenumbers, cm⁻¹: 24, 38, 50, 65, 74, 88, 93, 128, 134, 143, 164, 175, 187, 199, 203, 232, 253, 275, 281, 307, 328, 343, 367, 382, 396, 425, 440, 463, 477, 482, 490, 542, 552, 579, 597, 629, 642, 696, 718, 732, 735, 759, 797, 831, 838, 861, 894, 914, 923, 966, 974, 987, 998, 1020, 1045, 1052, 1085, 1090, 1109, 1119, 1132, 1139, 1146, 1165, 1167, 1177, 1190, 1195, 1198, 1210, 1233, 1246, 1266, 1272, 1279, 1288, 1305, 1330, 1334, 1354, 1358, 1360, 1370, 1374, 1386, 1394, 1400, 1407, 1420, 1433, 1452, 1485, 1486, 1496, 1498, 1502, 1515, 1521, 1534, 1594, 1759, 2938, 3011, 3022, 3031, 3041, 3047, 3050, 3056, 3064, 3072, 3078, 3080, 3086, 3088, 3115, 3121, 3143, 3144, 3514, 3537, 3649, 3715
Zero-point energy: 941 kJ/mol
Entropy at 298.15 K (vibrations below 60 cm^-1 counted as 60): 637.8 J/(mol K)
Rotational constants (GHz): 0.302, 0.239, 0.163